Reaction energies, calculated (gas phase, 298.15 K, machine-learned potential, ±1.1 kcal/mol)

| reaction | type | ΔH (kcal/mol) |
| --- | --- | --- |
| C(#CC1NCCCC1OCc1ccccc1)C1CCOC1 + ClCl (chlorine) = Clc1ccc(COC2CCCNC2C#CC2CCOC2)cc1 + Cl (hydrogen chloride) | chlorination of the aromatic ring | -29.5 |
| C(#CC1NCCCC1OCc1ccccc1)C1CCOC1 + C (methane) = C#CC1CCOC1 + CC1NCCCC1OCc1ccccc1 | exchange of groups with methane | 6.2 |